**Computed conformers (gas phase, atoms numbered as in the SMILES, hydrogens last, ±0.1 kcal/mol)**

OCc1ccc2ccc(CO)nc2c1:

| conformer | shape | relative energy (kcal/mol) |
| --- | --- | --- |
| 1 | H15-O1-C2-C3 59°; O1-C2-C3-C4 53°; C8-C9-C10-O11 179°; C9-C10-O11-H24 1°; hydrogen bond O11-H···N12 1.98 Å | 0.00 |
| 2 | H15-O1-C2-C3 179°; O1-C2-C3-C4 -180°; C8-C9-C10-O11 -178°; C9-C10-O11-H24 -2°; hydrogen bond O11-H···N12 1.98 Å | 1.01 |
| 3 | H15-O1-C2-C3 -173°; O1-C2-C3-C4 30°; C8-C9-C10-O11 179°; C9-C10-O11-H24 1°; hydrogen bond O11-H···N12 1.98 Å | 1.08 |
| 4 | H15-O1-C2-C3 -52°; O1-C2-C3-C4 91°; C8-C9-C10-O11 178°; C9-C10-O11-H24 3°; hydrogen bond O11-H···N12 1.98 Å | 1.30 |

COC(=O)[C@@H]1CC[C@@H]1P(C)C:

| conformer | shape | relative energy (kcal/mol) |
| --- | --- | --- |
| 1 | C1-O2-C3-O4 5°; O2-C3-C5-C6 -176°; C7-C8-P9-C10 171° | 0.00 |
| 2 | C1-O2-C3-O4 -4°; O2-C3-C5-C6 18°; C7-C8-P9-C10 74° | 0.83 |
| 3 | C1-O2-C3-O4 0°; O2-C3-C5-C6 -164°; C7-C8-P9-C10 -179° | 1.16 |
| 4 | C1-O2-C3-O4 3°; O2-C3-C5-C6 -155°; C7-C8-P9-C10 -22° | 1.68 |
| 5 | C1-O2-C3-O4 1°; O2-C3-C5-C6 -166°; C7-C8-P9-C10 -57° | 2.20 |

Cc1cccc(C(=O)CC(N)=O)c1C:

| conformer | shape | relative energy (kcal/mol) |
| --- | --- | --- |
| 1 | C5-C6-C7-O8 146°; C6-C7-C9-C10 100°; C7-C9-C10-N11 61°; C9-C10-N11-H23 -171°; hydrogen bond N11-H···O8 2.29 Å | 0.00 |
| 2 | C5-C6-C7-O8 145°; C6-C7-C9-C10 104°; C7-C9-C10-N11 59°; C9-C10-N11-H23 -172°; hydrogen bond N11-H···O8 2.24 Å | 0.02 |
| 3 | C5-C6-C7-O8 44°; C6-C7-C9-C10 -130°; C7-C9-C10-N11 -50°; C9-C10-N11-H23 16°; hydrogen bond N11-H···O8 2.08 Å | 0.81 |
| 4 | C5-C6-C7-O8 147°; C6-C7-C9-C10 -148°; C7-C9-C10-N11 -39°; C9-C10-N11-H23 175°; hydrogen bond N11-H···O8 1.97 Å | 0.99 |

NC(=O)Sc1cc(CO)ccc1Br:

| conformer | shape | relative energy (kcal/mol) |
| --- | --- | --- |
| 1 | H14-N1-C2-O3 10°; N1-C2-S4-C5 170°; C2-S4-C5-C6 109°; C6-C7-C8-O9 -134°; C7-C8-O9-H19 58° | 0.00 |
| 2 | H14-N1-C2-O3 10°; N1-C2-S4-C5 171°; C2-S4-C5-C6 109°; C6-C7-C8-O9 135°; C7-C8-O9-H19 -60° | 0.20 |
| 3 | H14-N1-C2-O3 -160°; N1-C2-S4-C5 -170°; C2-S4-C5-C6 -109°; C6-C7-C8-O9 -162°; C7-C8-O9-H19 -172° | 0.86 |
| 4 | H14-N1-C2-O3 -11°; N1-C2-S4-C5 -172°; C2-S4-C5-C6 -110°; C6-C7-C8-O9 -16°; C7-C8-O9-H19 173° | 0.99 |

C1C[C@@H]2CC[C@@H](CO[C@@H]3CO[C@@H]4CCN[C@H]4C3)CN[C@H]2N1:

| conformer | shape | relative energy (kcal/mol) |
| --- | --- | --- |
| 1 | C5-C6-C7-O8 -69°; C6-C7-O8-C9 163°; C7-O8-C9-C10 -173°; O8 on C9 axial; C13 on C12 equatorial; N15 on C16 equatorial | 0.00 |
| 2 | C5-C6-C7-O8 59°; C6-C7-O8-C9 -174°; C7-O8-C9-C10 -72°; O8 on C9 axial; C13 on C12 equatorial; N15 on C16 equatorial | 0.69 |
| 3 | C5-C6-C7-O8 -177°; C6-C7-O8-C9 -173°; C7-O8-C9-C10 -157°; O8 on C9 axial; C13 on C12 equatorial; N15 on C16 equatorial | 1.36 |
| 4 | C5-C6-C7-O8 -178°; C6-C7-O8-C9 171°; C7-O8-C9-C10 -165°; O8 on C9 axial; C13 on C12 equatorial; N15 on C16 equatorial | 1.43 |
| 5 | C5-C6-C7-O8 179°; C6-C7-O8-C9 84°; C7-O8-C9-C10 -148°; O8 on C9 axial; C13 on C12 equatorial; N15 on C16 equatorial | 1.55 |

O=[N+]([O-])[C@@H]1CCCC[C@@H](C/C=C\c2ncon2)C1:

| conformer | shape | relative energy (kcal/mol) |
| --- | --- | --- |
| 1 | O1-N2-C4-C5 74°; C8-C9-C10-C11 -173°; C9-C10-C11-C12 -112°; C11-C12-C13-N14 -168° | 0.00 |
| 2 | O1-N2-C4-C5 97°; C8-C9-C10-C11 -66°; C9-C10-C11-C12 112°; C11-C12-C13-N14 -4° | 0.18 |
| 3 | O1-N2-C4-C5 44°; C8-C9-C10-C11 -176°; C9-C10-C11-C12 77°; C11-C12-C13-N14 -1° | 0.70 |
| 4 | O1-N2-C4-C5 -103°; C8-C9-C10-C11 -53°; C9-C10-C11-C12 110°; C11-C12-C13-N14 166° | 0.75 |
| 5 | O1-N2-C4-C5 -123°; C8-C9-C10-C11 -168°; C9-C10-C11-C12 85°; C11-C12-C13-N14 -8° | 0.84 |